Dissociation curves of CO (methanol) and O=CC=O (glyoxal), H···O, computed (isolated molecules, molecules kept rigid in the shapes that they have in contact, zero with the same shapes far apart, ±0.004 eV)

distance (Å): interaction energy (eV)
1.64: -0.088
1.84: -0.218
2.04: -0.247
2.24: -0.232
2.44: -0.201
2.74: -0.152
3.04: -0.111
3.54: -0.065
4.04: -0.038
5.04: -0.015
6.04: -0.007
8.04: -0.002